Bonds broken and formed (calculated, gas phase, 298.15 K, bond dissociation enthalpies in kJ/mol, ±3 kJ/mol)

C=CC(CC(C=C)c1ccc(N)cc1)C(=O)O + C → C=CC(C)c1ccc(N)cc1 + C=CC(C)C(=O)O; broken C-C in C=CC(CC(C=C)c1ccc(N)cc1)C(=O)O 286, C-H in C 438; formed C-C in C=CC(C)c1ccc(N)cc1 278, C-H in C=CC(C)C(=O)O 429; ΔH 724 - 707 = 17 kJ/mol